**Geometry and vibrations (computed, gas phase, Å, at the energy minimum)**

C=Cc1ccccc1S[C@H]1CO[C@@H]2CCCC[C@@H]21, C16H20OS

38
C16H20OS
H 2.791 -0.607 1.391
H -2.842 4.475 -1.262
H -2.359 0.933 1.078
H 0.059 2.183 -1.664
C -0.049 -4.513 0.976
C 1.862 -2.463 0.753
C 2.161 -3.777 0.375
C 3.875 -1.378 -0.227
C -2.232 3.577 -1.156
H -1.187 -1.302 -0.612
H -2.925 3.229 0.849
H -1.355 -2.977 1.723
C 2.883 -1.409 0.668
C 0.572 -2.189 1.242
C -0.796 3.943 -0.800
C 0.054 2.684 -0.691
H -0.266 2.093 1.366
C -2.831 2.672 -0.088
H -0.785 -5.299 1.068
C -0.893 -0.287 -0.884
S 0.088 -0.560 1.743
H 1.106 0.336 -0.236
H -0.783 4.480 0.154
H -0.374 4.614 -1.548
C 0.085 0.312 0.142
H 1.483 -5.799 0.189
H 3.159 -4.005 0.027
H -2.244 3.062 -2.119
H 4.604 -0.582 -0.215
H 1.091 2.928 -0.454
C -1.980 1.450 0.189
O -2.034 0.566 -0.929
H -3.832 2.342 -0.367
C -0.485 1.716 0.364
H 3.977 -2.134 -0.994
H -0.451 -0.310 -1.882
C -0.369 -3.215 1.350
C 1.221 -4.791 0.480

Frequencies (harmonic, cm-1): 21, 30, 49, 61, 101, 112, 150, 164, 192, 210, 242, 263, 298, 309, 355, 378, 413, 430, 456, 472, 492, 526, 585, 615, 659, 692, 696, 699, 760, 768, 784, 795, 809, 825, 875, 892, 912, 923, 936, 944, 952, 973, 1002, 1009, 1028, 1038, 1039, 1057, 1065, 1068, 1080, 1083, 1093, 1112, 1147, 1152, 1176, 1189, 1199, 1223, 1226, 1248, 1262, 1284, 1298, 1302, 1306, 1316, 1324, 1351, 1356, 1372, 1384, 1391, 1396, 1404, 1418, 1450, 1472, 1478, 1488, 1495, 1502, 1505, 1523, 1605, 1635, 1675, 2995, 3016, 3026, 3031, 3037, 3041, 3051, 3075, 3077, 3079, 3085, 3088, 3092, 3148, 3163, 3182, 3190, 3198, 3209, 3241
Zero-point energy: 204.5 kcal/mol
Entropy at 298.15 K (vibrations below 60 cm^-1 counted as 60): 540.4 J/(mol K)
Rotational constants (GHz): 0.843, 0.217, 0.192

C=Cc1cccnc1NC(=O)O, C8H8N2O2

20
C8H8N2O2
O -0.463 3.451 0.219
N 0.466 1.445 0.900
C 1.066 -2.505 1.478
H -2.121 0.889 -2.582
H -0.109 -2.588 -1.093
C -1.464 0.389 -1.885
O 0.836 3.361 2.030
N -0.897 1.171 -0.958
H 2.096 -0.726 1.111
C -0.073 0.621 -0.070
C -0.352 -1.535 -1.044
C 0.257 -0.753 -0.076
C 1.213 -1.315 0.889
C 0.297 2.825 1.100
H -0.813 2.785 -0.426
H -1.712 -1.564 -2.724
H 1.817 -2.889 2.151
H 0.189 -3.114 1.305
C -1.235 -0.969 -1.961
H 1.005 1.020 1.634

Frequencies (harmonic, cm-1): 67, 80, 96, 143, 198, 236, 283, 347, 401, 429, 488, 544, 569, 601, 631, 674, 711, 774, 785, 810, 821, 897, 898, 951, 970, 990, 997, 1024, 1052, 1101, 1117, 1188, 1260, 1278, 1315, 1330, 1359, 1420, 1464, 1497, 1515, 1550, 1637, 1646, 1679, 1846, 3144, 3154, 3192, 3196, 3224, 3235, 3249, 3651
Zero-point energy: 96.8 kcal/mol
Entropy at 298.15 K (vibrations below 60 cm^-1 counted as 60): 419.5 J/(mol K)
Rotational constants (GHz): 1.423, 0.741, 0.492

C=Cc1ccn(C(=O)OC)c1F, C8H8FNO2

20
C8H8FNO2
O 1.899 -0.242 1.707
C -1.652 1.896 -1.547
H -1.219 2.826 -1.200
N 0.237 -0.668 0.250
C 2.905 -0.737 2.604
C -1.082 0.685 -0.985
H -3.110 1.027 -2.812
H -2.195 -1.041 -1.906
C -0.624 -1.484 -0.486
F 0.584 1.649 0.466
C -2.647 1.930 -2.439
H 2.446 -1.323 3.395
C -1.428 -0.693 -1.237
H 3.616 -1.354 2.062
H 3.386 0.146 3.005
H -0.552 -2.550 -0.376
C -0.069 0.641 -0.078
H -3.021 2.871 -2.814
C 1.195 -1.199 1.115
O 1.334 -2.381 1.277

Frequencies (harmonic, cm-1): 47, 66, 105, 124, 147, 169, 201, 246, 297, 308, 343, 393, 442, 583, 595, 606, 679, 711, 744, 760, 779, 830, 881, 913, 983, 1016, 1037, 1044, 1078, 1183, 1190, 1219, 1234, 1298, 1326, 1387, 1401, 1461, 1487, 1494, 1498, 1509, 1562, 1640, 1706, 1808, 3073, 3155, 3159, 3172, 3190, 3248, 3259, 3299
Zero-point energy: 94.5 kcal/mol
Entropy at 298.15 K (vibrations below 60 cm^-1 counted as 60): 443.0 J/(mol K)
Rotational constants (GHz): 2.377, 0.564, 0.457

C=Cc1ccn(CNCO[C@H]2NC[C@H](S)N2)c1, C11H18N4OS

35
C11H18N4OS
H -0.223 2.646 -0.608
C -3.618 -1.487 2.230
S -3.482 -0.388 4.742
C 3.329 0.944 -2.278
C -2.483 0.183 0.998
H -0.557 1.759 -2.739
H -0.853 0.170 -2.021
H -3.448 -2.556 2.339
H 0.702 0.516 0.473
H -2.763 -1.715 0.367
H 3.508 -2.470 -1.494
C -0.302 0.943 0.502
H 5.791 -0.524 -2.118
N -2.514 0.592 2.385
H 1.032 -1.330 -1.568
N -3.292 -1.022 0.877
O -1.164 -0.169 0.610
H -2.429 0.200 5.319
C 3.036 -0.411 -1.938
C 5.290 -1.449 -1.865
C 3.959 -1.518 -1.749
C 2.137 1.617 -2.351
H 1.924 2.645 -2.591
H -0.401 1.587 1.376
C -2.713 -0.650 3.137
C -0.279 1.090 -1.927
C 1.663 -0.494 -1.820
N 1.121 0.735 -2.081
N -0.625 1.722 -0.676
H -4.667 -1.280 2.457
H -1.749 -1.136 3.269
H -2.837 0.994 0.363
H 4.301 1.368 -2.463
H 5.907 -2.320 -1.709
H -3.301 1.209 2.549

Frequencies (harmonic, cm-1): 15, 22, 30, 44, 56, 74, 95, 103, 159, 183, 215, 230, 249, 264, 323, 346, 354, 408, 444, 519, 535, 568, 571, 585, 618, 655, 692, 702, 720, 728, 771, 777, 803, 819, 856, 857, 880, 902, 939, 962, 975, 979, 999, 1013, 1016, 1034, 1045, 1064, 1093, 1111, 1121, 1134, 1145, 1161, 1174, 1187, 1245, 1257, 1261, 1286, 1318, 1323, 1328, 1358, 1362, 1377, 1396, 1398, 1421, 1424, 1430, 1448, 1461, 1470, 1489, 1504, 1517, 1530, 1542, 1583, 1688, 2709, 3026, 3036, 3080, 3088, 3092, 3094, 3115, 3137, 3149, 3156, 3240, 3244, 3246, 3260, 3517, 3556, 3563
Zero-point energy: 184.5 kcal/mol
Entropy at 298.15 K (vibrations below 60 cm^-1 counted as 60): 566.1 J/(mol K)
Rotational constants (GHz): 0.912, 0.150, 0.141

C=Cc1ccnc(/C=N/[C@H]2CCC[C@H]3C[C@@H]4NCCC[C@H]4[C@@H]32)n1, C19H26N4

49
C19H26N4
H 3.272 -3.113 -0.815
N -1.541 2.800 3.031
C -0.608 -3.818 1.329
H 3.275 1.567 -0.755
C -1.312 -2.461 1.294
H -0.340 0.627 2.795
H 2.675 0.463 -3.531
H -2.020 -2.427 0.463
H 0.344 -1.249 1.980
C -2.165 3.978 3.050
H 0.004 -3.880 2.234
H 1.809 -2.805 0.935
C -2.904 4.443 1.975
H -3.400 5.402 2.006
H -1.354 -4.610 1.401
H -2.065 4.563 3.955
C -2.976 3.625 0.847
H 0.840 -4.983 0.219
C 1.289 0.806 -1.077
C -3.732 4.045 -0.340
H 2.012 -3.569 -1.948
N -1.094 -0.064 0.983
C -0.972 0.786 1.916
C 2.235 -1.414 -1.689
H 2.415 2.389 -2.047
H 4.173 -0.893 -1.434
C 2.597 1.410 -1.599
H -4.210 5.015 -0.285
C 1.251 -2.869 -0.007
C -3.843 3.292 -1.436
H -3.365 2.324 -1.482
H 1.539 -1.371 -2.535
C -1.679 2.087 1.904
H -4.409 3.635 -2.289
C 1.586 -0.593 -0.565
N 3.490 -0.878 -2.185
H -0.307 -4.115 -0.795
C -0.335 -1.294 1.113
C 0.296 -4.041 0.115
C 2.271 -2.856 -1.165
H 0.852 1.442 -0.308
N -2.359 2.440 0.816
C 0.480 -1.546 -0.143
C 3.286 0.505 -2.626
H 0.555 0.742 -1.887
H -1.887 -2.311 2.209
H 2.310 -0.520 0.261
H 4.252 0.922 -2.911
H -0.231 -1.631 -0.976

Frequencies (harmonic, cm-1): 9, 24, 37, 69, 78, 88, 97, 135, 173, 186, 199, 203, 213, 252, 256, 292, 323, 332, 355, 378, 400, 430, 438, 450, 460, 474, 497, 522, 526, 563, 578, 592, 611, 624, 703, 734, 776, 784, 812, 831, 853, 866, 869, 872, 883, 891, 903, 915, 952, 972, 976, 978, 981, 1002, 1006, 1010, 1013, 1034, 1061, 1070, 1079, 1084, 1094, 1099, 1110, 1120, 1132, 1134, 1148, 1158, 1171, 1182, 1199, 1214, 1223, 1229, 1240, 1242, 1255, 1278, 1284, 1288, 1297, 1321, 1327, 1330, 1335, 1340, 1345, 1357, 1365, 1368, 1373, 1377, 1380, 1382, 1400, 1403, 1407, 1430, 1442, 1447, 1478, 1481, 1487, 1491, 1492, 1494, 1499, 1500, 1504, 1586, 1621, 1682, 1703, 2938, 2961, 2983, 2992, 3002, 3014, 3018, 3022, 3024, 3026, 3033, 3043, 3047, 3069, 3070, 3076, 3084, 3087, 3091, 3093, 3157, 3175, 3177, 3207, 3259, 3480
Zero-point energy: 269.0 kcal/mol
Entropy at 298.15 K (vibrations below 60 cm^-1 counted as 60): 605.9 J/(mol K)
Rotational constants (GHz): 0.374, 0.147, 0.122

C=Cc1ccnc(/C=N/[C@H]2CCC[C@H]3C[C@@H]4NCCC[C@@H]4[C@H]32)n1, C19H26N4

49
C19H26N4
H -5.174 2.091 -2.624
C -1.364 -2.543 -0.474
C 1.731 -0.315 0.342
C -0.684 -3.853 0.004
H -1.929 -2.721 -1.390
H 2.521 1.048 3.980
H -5.253 -0.054 -1.461
H 1.899 -1.161 3.062
C 0.543 -1.278 0.531
H -1.050 -4.125 0.996
C -4.355 0.544 -1.455
N 0.223 1.557 0.060
N 0.772 -3.774 0.096
H 1.214 2.445 2.383
H 2.015 -0.349 -0.717
H -3.983 4.125 -3.342
C 2.596 0.856 2.909
C -4.309 1.718 -2.091
H 1.160 -3.657 -0.833
H 2.310 1.753 0.319
H -0.094 -0.922 1.345
C -3.113 2.569 -2.117
H -3.488 0.177 -0.924
H -1.856 5.453 -3.332
C 2.763 -0.634 2.646
C 1.464 1.154 0.692
C -1.932 4.510 -2.805
C -0.333 -1.441 -0.704
H 1.178 3.046 -1.043
C 1.182 -2.650 0.926
C -3.108 3.779 -2.812
N -2.026 2.150 -1.462
C 2.696 -2.428 0.866
C 0.266 2.497 -0.789
H -0.932 -4.679 -0.661
N -0.838 4.099 -2.162
H 0.299 -1.699 -1.561
H 3.846 -0.574 0.797
C -0.953 2.935 -1.509
C 2.879 -0.940 1.153
C 1.356 1.380 2.196
H 0.883 -2.904 1.946
H 3.045 -2.654 -0.146
H 3.644 -1.024 3.159
H -0.821 -0.497 -0.944
H 3.241 -3.073 1.554
H 3.480 1.394 2.551
H 0.466 0.869 2.571
H -2.081 -2.200 0.276

Frequencies (harmonic, cm-1): 15, 24, 32, 44, 78, 88, 99, 126, 150, 179, 202, 212, 215, 248, 255, 274, 308, 324, 369, 384, 410, 435, 445, 448, 460, 480, 508, 556, 576, 588, 610, 635, 643, 676, 698, 734, 770, 774, 783, 813, 825, 858, 869, 873, 894, 902, 914, 927, 946, 964, 976, 977, 979, 985, 1006, 1009, 1012, 1012, 1028, 1048, 1061, 1075, 1084, 1097, 1098, 1112, 1121, 1133, 1143, 1158, 1165, 1172, 1198, 1212, 1223, 1231, 1239, 1251, 1267, 1277, 1281, 1290, 1303, 1312, 1326, 1327, 1330, 1338, 1347, 1353, 1354, 1361, 1366, 1372, 1380, 1385, 1392, 1401, 1405, 1411, 1441, 1446, 1482, 1488, 1490, 1491, 1495, 1496, 1505, 1505, 1512, 1586, 1620, 1681, 1707, 2934, 2997, 3006, 3016, 3018, 3023, 3024, 3026, 3036, 3038, 3042, 3045, 3046, 3069, 3072, 3078, 3086, 3094, 3096, 3098, 3155, 3174, 3176, 3206, 3256, 3502
Zero-point energy: 269.2 kcal/mol
Entropy at 298.15 K (vibrations below 60 cm^-1 counted as 60): 606.2 J/(mol K)
Rotational constants (GHz): 0.403, 0.162, 0.125